Computed conformers of CS[C@@H]1N[C@H]2OCCCC[C@@]21N (gas phase, atoms numbered as in the SMILES, hydrogens last, machine-learned potential, ±0.004 eV)

| conformer | shape | ΔE (eV) |
| --- | --- | --- |
| 1 | C1-S2-C3-N4 -170°; C10-C11-N12-H27 169° | 0.000 |
| 2 | C1-S2-C3-N4 -77°; C10-C11-N12-H27 -73° | 0.018 |
| 3 | C1-S2-C3-N4 -79°; C10-C11-N12-H27 169° | 0.040 |
| 4 | C1-S2-C3-N4 47°; C10-C11-N12-H27 169° | 0.055 |